Bond dissociation enthalpy by substituent (computed, isolated molecules, 298.15 K, from a machine-learned potential, ±0.6 kcal/mol):

substituent: molecule, product, bond dissociation enthalpy (kcal/mol)
chloro: FC(F)(F)N1CCC(Cl)C1, FC(F)(F)N1C[CH]C(Cl)C1 + [H], 96.7
methylsulfonyl: CS(=O)(=O)C1CCN(C(F)(F)F)C1, CS(=O)(=O)C1[CH]CN(C(F)(F)F)C1 + [H], 96.7
bromo: FC(F)(F)N1CCC(Br)C1, FC(F)(F)N1C[CH]C(Br)C1 + [H], 96.9
H: FC(F)(F)N1CCCC1, FC(F)(F)N1C[CH]CC1 + [H], 97.4
carbamoyl: NC(=O)C1CCN(C(F)(F)F)C1, NC(=O)C1[CH]CN(C(F)(F)F)C1 + [H], 97.5
methylthio: CSC1CCN(C(F)(F)F)C1, CSC1[CH]CN(C(F)(F)F)C1 + [H], 98.0
ethyl: CCC1CCN(C(F)(F)F)C1, CCC1[CH]CN(C(F)(F)F)C1 + [H], 98.1
benzyl: FC(F)(F)N1CCC(Cc2ccccc2)C1, FC(F)(F)N1C[CH]C(Cc2ccccc2)C1 + [H], 98.1
hydroxymethyl: OCC1CCN(C(F)(F)F)C1, OCC1[CH]CN(C(F)(F)F)C1 + [H], 98.3
amino: NC1CCN(C(F)(F)F)C1, NC1[CH]CN(C(F)(F)F)C1 + [H], 98.3
carboxy: O=C(O)C1CCN(C(F)(F)F)C1, O=C(O)C1[CH]CN(C(F)(F)F)C1 + [H], 98.4
methoxycarbonyl: COC(=O)C1CCN(C(F)(F)F)C1, COC(=O)C1[CH]CN(C(F)(F)F)C1 + [H], 98.4
hydroxy: OC1CCN(C(F)(F)F)C1, OC1[CH]CN(C(F)(F)F)C1 + [H], 98.5
acetamido: CC(=O)NC1CCN(C(F)(F)F)C1, CC(=O)NC1[CH]CN(C(F)(F)F)C1 + [H], 99.2
dimethylamino: CN(C)C1CCN(C(F)(F)F)C1, CN(C)C1[CH]CN(C(F)(F)F)C1 + [H], 99.4
acetoxy: CC(=O)OC1CCN(C(F)(F)F)C1, CC(=O)OC1[CH]CN(C(F)(F)F)C1 + [H], 99.4
cyano: N#CC1CCN(C(F)(F)F)C1, N#CC1[CH]CN(C(F)(F)F)C1 + [H], 99.5
fluoro: FC1CCN(C(F)(F)F)C1, FC1[CH]CN(C(F)(F)F)C1 + [H], 99.6
nitro: O=[N+]([O-])C1CCN(C(F)(F)F)C1, O=[N+]([O-])C1[CH]CN(C(F)(F)F)C1 + [H], 99.6
methoxy: COC1CCN(C(F)(F)F)C1, COC1[CH]CN(C(F)(F)F)C1 + [H], 99.9